Enthalpies of isomers (calculated, isolated molecules, 298.15 K):

C11H12O4S (±0.3 kcal/mol)

isomer	relative enthalpy (kcal/mol)
CS(=O)(=O)/C=C/C(=O)COc1ccccc1	0.0
CS(=O)(=O)/C=C\C(=O)COc1ccccc1	2.4

C8H12O3 (±0.2 kcal/mol)

isomer	relative enthalpy (kcal/mol)
CC/C=C/[C@H](C=O)C(=O)OC	0.0
CC/C=C\[C@H](C=O)C(=O)OC	1.2

C12H12N2O3 (±0.7 kcal/mol)

isomer	relative enthalpy (kcal/mol)
COC(=O)c1cccc2cc(NC(C)=O)[nH]c12	0.0
COC(=O)c1cc2cccc(NC(C)=O)c2[nH]1	2.6
COC(=O)c1c[nH]c2cc(NC(C)=O)ccc12	3.1
CC(=O)Nc1cccc2cc(OC(C)=O)[nH]c12	4.9
CC(=O)Nc1c[nH]c2cc(OC(C)=O)ccc12	7.8
COc1ccc(-c2cc(CC(=O)O)n[nH]2)cc1	30.8